**Geometry, computed (isolated molecules, Å, at the energy minimum)**

24
C8H11NO3S
C -2.8994 -0.4255 1.4709
C -1.8419 -0.9091 0.5148
H 0.8612 2.9327 1.1257
C 1.2162 0.2213 -0.1116
H 3.2464 -0.6712 -2.6638
C 2.3345 -0.4961 -2.1125
O -1.1634 0.2531 -0.0007
C -0.0227 -0.0382 -0.7002
O 0.6008 -0.1552 2.3660
C 2.3942 0.0038 -0.8171
H -0.5440 2.0090 1.2885
H -3.5888 0.2530 0.9715
N 0.4037 2.1714 1.6068
S 1.2845 0.7989 1.5574
H -1.1107 -1.5370 1.0243
C -0.0787 -0.5315 -1.9972
C 1.1009 -0.7647 -2.6965
H -2.4357 0.0883 2.3108
H -2.2748 -1.4636 -0.3204
H -1.0429 -0.7149 -2.4498
H 3.3366 0.2252 -0.3377
H -3.4650 -1.2726 1.8553
O 2.6349 1.1704 1.8212
H 1.0541 -1.1474 -3.7060
SMILES: CCOc1ccccc1S(N)(=O)=O

43
C17H19N5O2
C -3.1571 0.8431 -0.6123
H -2.3171 1.5259 -0.4726
C 0.4792 -2.1984 1.7525
C -2.5249 -0.0202 -2.5985
C -0.7681 -1.5467 2.2686
H -1.6562 0.5850 -2.8543
C 1.5689 4.9015 0.0979
C 1.5250 2.1293 0.4620
H 2.8937 2.4933 2.0795
H 2.2192 0.4754 1.4414
H 2.9346 4.9291 1.7591
C 0.8772 -0.2871 0.1687
C 2.3042 2.9439 1.2904
H -2.8899 -0.5120 -3.4950
N 1.5789 0.7491 0.7164
C 1.2613 -1.6061 0.7577
H -1.1815 -2.1159 3.0980
H -1.5235 -1.4601 1.4876
H -4.4447 0.3765 -2.0728
C -2.1555 -1.0320 -1.4780
H -0.1249 -3.6519 -2.8779
O -0.7757 -3.0215 -2.5639
N -3.5457 0.8373 -1.9980
H 0.3613 -3.9377 3.0102
H 0.1671 2.0852 -1.1947
C -0.6635 -1.1681 -1.3370
H 2.4382 -4.9402 2.1194
O -2.7366 -0.4910 -0.2951
H -3.9802 1.1043 0.0464
C 0.9211 -3.4254 2.2398
C 2.0885 -3.9879 1.7419
N 2.8445 -3.4182 0.7998
N 0.0412 -2.0986 -1.8682
N -0.0277 -0.0947 -0.7208
H 3.0215 -1.7949 -0.4524
H 0.2067 4.5316 -1.5144
H -2.5930 -2.0097 -1.6558
C 2.4194 -2.2474 0.3261
H -0.5593 -0.5334 2.6144
C 0.7656 2.7092 -0.5546
C 2.3259 4.3168 1.1091
H 1.5849 5.9717 -0.0472
C 0.7973 4.0911 -0.7233
SMILES: Cc1ccncc1/C(=N\C(=N\O)[C@@H]1CNCO1)Nc1ccccc1